Distorted molecules: computed positions (Å), relaxed positions (Å), forces (kJ/mol/Å, ±0.9) and work on the way back, half of force times distance (kJ/mol); atoms in the order of the SMILES, hydrogens last

CSC[C@H](CO)CC#N:

Positions:
C1 1.378 0.436 2.600
S2 -0.157 -0.406 2.402
C3 -0.719 0.425 0.902
C4 -0.006 0.030 -0.373
C5 -0.504 0.855 -1.515
O6 -1.835 0.620 -1.709
C7 -0.197 -1.453 -0.592
C8 0.578 -1.895 -1.799
N9 1.286 -2.223 -2.633
H10 1.353 1.497 2.620
H11 1.870 0.091 3.556
H12 2.067 0.192 1.816
H13 -1.801 0.161 0.823
H14 -0.662 1.490 1.050
H15 1.076 0.228 -0.212
H16 0.115 0.623 -2.443
H17 -0.287 1.926 -1.275
H18 -2.150 1.005 -2.521
H19 0.073 -2.051 0.246
H20 -1.251 -1.633 -0.836

Relaxed positions:
C1 1.424 0.433 2.605
S2 -0.181 -0.363 2.429
C3 -0.757 0.434 0.916
C4 -0.016 0.031 -0.358
C5 -0.490 0.873 -1.530
O6 -1.878 0.625 -1.711
C7 -0.202 -1.463 -0.639
C8 0.607 -1.901 -1.774
N9 1.262 -2.203 -2.678
H10 1.310 1.515 2.649
H11 1.845 0.084 3.544
H12 2.103 0.164 1.799
H13 -1.812 0.175 0.827
H14 -0.700 1.515 1.051
H15 1.051 0.234 -0.233
H16 0.074 0.606 -2.427
H17 -0.312 1.930 -1.311
H18 -2.154 1.018 -2.539
H19 0.078 -2.044 0.239
H20 -1.251 -1.664 -0.861

Forces:
C1 159.5 -92.0 124.4
S2 -54.2 11.3 1.8
C3 -123.4 -54.9 26.8
C4 87.3 -24.1 106.8
C5 246.6 119.6 -128.7
O6 -162.8 -48.6 9.5
C7 -29.7 -22.8 -234.9
C8 -107.6 50.4 234.5
N9 88.4 -43.3 -140.1
H10 -60.0 100.6 20.3
H11 -65.4 29.6 -91.3
H12 37.9 -34.6 -46.1
H13 68.6 22.2 0.5
H14 2.5 45.4 12.9
H15 -49.4 0.5 -36.4
H16 -66.1 14.3 90.5
H17 -23.0 -53.2 -14.1
H18 8.1 12.7 -16.9
H19 31.2 -31.6 58.7
H20 11.6 -1.4 22.0

Work:
C1 4.1
S2 0.9
C3 2.3
C4 0.4
C5 3.8
O6 3.4
C7 5.7
C8 1.2
N9 1.7
H10 2.5
H11 1.3
H12 1.6
H13 -0.2
H14 0.5
H15 1.0
H16 2.0
H17 0.4
H18 0.2
H19 -0.2
H20 -0.3

Sum of the work: 32.1 kJ/mol. Energy above the relaxed shape: 32.4 kJ/mol

O=C(/C=C\c1ccccc1)OCCCl:

Positions:
O1 1.408 -0.417 0.291
C2 0.911 -0.184 1.402
C3 -0.416 0.644 1.630
C4 -1.272 1.080 0.774
C5 -1.519 1.017 -0.753
C6 -2.711 1.331 -1.409
C7 -2.922 1.126 -2.612
C8 -1.988 1.198 -3.733
C9 -0.707 0.946 -2.982
C10 -0.332 0.893 -1.847
O11 1.514 -0.522 2.428
C12 2.628 -1.012 2.300
C13 2.369 -2.579 2.204
Cl14 3.798 -3.659 2.334
H15 -0.442 0.780 2.492
H16 -2.218 1.565 1.085
H17 -3.636 1.272 -0.694
H18 -4.006 1.450 -2.960
H19 -2.151 1.183 -4.627
H20 0.279 0.744 -3.702
H21 0.924 0.678 -1.440
H22 3.142 -0.916 3.245
H23 3.175 -0.907 1.418
H24 1.632 -3.112 2.953
H25 1.767 -2.939 1.259

Relaxed positions:
O1 1.349 -0.499 0.245
C2 0.887 -0.148 1.303
C3 -0.342 0.620 1.561
C4 -1.268 1.077 0.694
C5 -1.404 1.065 -0.765
C6 -2.700 1.246 -1.266
C7 -2.948 1.269 -2.631
C8 -1.892 1.139 -3.525
C9 -0.596 0.987 -3.043
C10 -0.348 0.943 -1.677
O11 1.467 -0.454 2.489
C12 2.685 -1.202 2.403
C13 2.378 -2.669 2.199
Cl14 3.905 -3.585 2.259
H15 -0.530 0.785 2.611
H16 -2.118 1.545 1.180
H17 -3.521 1.365 -0.570
H18 -3.959 1.398 -2.993
H19 -2.076 1.166 -4.590
H20 0.230 0.899 -3.734
H21 0.658 0.812 -1.317
H22 3.186 -1.046 3.353
H23 3.298 -0.824 1.589
H24 1.736 -3.046 2.990
H25 1.926 -2.845 1.230

Forces:
O1 -104.7 27.7 109.7
C2 -347.9 266.6 -721.0
C3 505.4 -458.3 -1059.8
C4 -437.0 118.9 -461.6
C5 498.2 38.5 -120.7
C6 18.9 -122.7 1259.1
C7 -454.7 231.3 -1397.9
C8 279.8 -174.6 1598.0
C9 13.6 33.9 -1710.4
C10 328.1 -101.9 1590.5
O11 -720.9 423.6 493.8
C12 775.8 -833.8 160.0
C13 -259.2 -312.4 -29.2
Cl14 7.2 61.3 -21.0
H15 -136.7 244.1 1307.1
H16 82.7 -7.1 83.2
H17 149.9 70.8 -119.6
H18 170.9 -123.2 64.5
H19 -159.7 -17.1 -939.0
H20 -246.8 70.8 106.3
H21 -434.7 63.8 -124.9
H22 81.1 37.5 -14.6
H23 90.7 141.0 -110.3
H24 139.2 192.0 -51.8
H25 160.9 129.3 109.6

Work:
O1 -0.6
C2 44.7
C3 60.8
C4 17.4
C5 30.3
C6 95.3
C7 35.7
C8 184.8
C9 53.6
C10 130.0
O11 46.4
C12 109.6
C13 13.0
Cl14 3.4
H15 84.4
H16 8.2
H17 4.5
H18 6.2
H19 -23.2
H20 9.8
H21 54.4
H22 -1.4
H23 2.0
H24 12.6
H25 17.3

Sum of the work: 999.1 kJ/mol. Energy above the relaxed shape: 970.8 kJ/mol

C#CC/C=N\OC(=O)CO:

Positions:
C1 -2.376 1.557 3.520
C2 -2.055 1.074 2.557
C3 -1.530 0.479 1.303
C4 -0.004 0.615 1.215
N5 0.720 0.183 0.297
O6 -0.121 -0.419 -0.783
C7 0.458 -0.881 -1.897
O8 -0.035 -1.326 -2.799
C9 1.955 -0.710 -1.895
O10 2.549 -1.178 -3.044
H11 -2.783 1.962 4.466
H12 -1.901 -0.546 1.181
H13 -1.901 1.033 0.373
H14 0.467 0.957 1.977
H15 2.316 0.245 -1.751
H16 2.398 -1.261 -1.046
H17 1.749 -1.551 -3.586

Relaxed positions:
C1 -2.413 1.511 3.556
C2 -2.028 1.043 2.517
C3 -1.529 0.480 1.266
C4 -0.031 0.543 1.181
N5 0.677 0.137 0.204
O6 -0.172 -0.391 -0.803
C7 0.523 -0.841 -1.882
O8 -0.092 -1.307 -2.799
C9 2.030 -0.735 -1.874
O10 2.545 -1.252 -3.067
H11 -2.765 1.920 4.470
H12 -1.845 -0.559 1.161
H13 -1.954 1.007 0.411
H14 0.542 0.962 1.998
H15 2.308 0.312 -1.745
H16 2.416 -1.276 -1.009
H17 1.789 -1.551 -3.587

Forces:
C1 -373.4 469.6 999.9
C2 340.3 -444.8 -941.7
C3 -27.1 129.2 -92.2
C4 -498.2 -282.6 -335.6
N5 110.7 -102.1 -269.4
O6 -195.8 49.7 163.1
C7 659.9 388.1 580.1
O8 -505.8 -328.0 -581.3
C9 109.2 -188.6 125.2
O10 -228.2 -155.6 -267.0
H11 68.0 -48.8 -134.4
H12 46.3 14.2 3.4
H13 13.8 -61.5 130.7
H14 306.1 238.9 461.8
H15 1.6 237.2 47.2
H16 -48.9 0.8 0.1
H17 221.7 84.3 110.0

Work:
C1 14.1
C2 30.3
C3 1.8
C4 22.6
N5 12.5
O6 4.1
C7 33.6
O8 11.3
C9 7.8
O10 9.3
H11 1.4
H12 1.2
H13 2.9
H14 16.9
H15 8.1
H16 -0.4
H17 4.4

Sum of the work: 181.6 kJ/mol. Energy above the relaxed shape: 176.8 kJ/mol

N#CC[C@H]1C[C@H]1/C=C\c1ccco1:

Positions:
N1 -1.920 0.207 -1.984
C2 -0.924 -0.388 -2.022
C3 0.351 -1.072 -2.065
C4 0.669 -1.783 -0.754
C5 2.104 -2.069 -0.353
C6 1.318 -1.008 0.390
C7 1.686 0.419 0.221
C8 0.829 1.444 0.490
C9 -0.521 1.422 0.927
C10 -1.399 2.458 1.123
C11 -2.589 1.817 1.599
C12 -2.394 0.523 1.626
O13 -1.058 0.213 1.249
H14 0.340 -1.802 -2.889
H15 1.144 -0.336 -2.307
H16 -0.084 -2.537 -0.466
H17 2.869 -1.714 -1.061
H18 2.335 -2.960 0.104
H19 0.964 -1.267 1.373
H20 2.688 0.638 -0.156
H21 1.273 2.404 0.278
H22 -1.192 3.471 0.939
H23 -3.536 2.343 1.811
H24 -2.984 -0.354 1.896

Relaxed positions:
N1 -1.924 0.164 -1.980
C2 -0.904 -0.379 -2.021
C3 0.377 -1.091 -2.062
C4 0.675 -1.787 -0.756
C5 2.100 -2.062 -0.377
C6 1.320 -1.021 0.376
C7 1.665 0.412 0.206
C8 0.859 1.454 0.471
C9 -0.500 1.426 0.950
C10 -1.394 2.441 1.136
C11 -2.607 1.839 1.579
C12 -2.363 0.506 1.631
O13 -1.087 0.233 1.259
H14 0.339 -1.810 -2.880
H15 1.158 -0.368 -2.295
H16 -0.062 -2.521 -0.462
H17 2.865 -1.700 -1.050
H18 2.330 -2.996 0.113
H19 0.961 -1.300 1.356
H20 2.658 0.640 -0.167
H21 1.238 2.453 0.302
H22 -1.203 3.485 0.962
H23 -3.537 2.325 1.814
H24 -2.965 -0.343 1.898

Forces:
N1 32.3 -32.0 -1.0
C2 -67.6 64.1 1.5
C3 106.1 -50.0 -6.9
C4 -18.0 -19.5 35.0
C5 -48.0 223.5 -152.6
C6 33.1 -44.5 -49.6
C7 -86.4 11.1 17.1
C8 196.3 -30.8 -87.9
C9 0.0 10.6 29.8
C10 17.1 -194.8 21.5
C11 -151.5 299.4 -18.7
C12 157.0 -310.6 7.3
O13 -185.5 87.0 26.7
H14 -6.2 21.4 21.2
H15 -43.3 -29.8 17.0
H16 47.3 52.2 -11.2
H17 -36.0 -9.5 43.7
H18 33.1 -177.8 95.7
H19 -8.7 -12.6 9.9
H20 -35.9 8.2 16.2
H21 -33.3 41.6 15.4
H22 4.4 91.8 -10.2
H23 71.0 -54.6 -6.1
H24 22.6 56.1 -14.0

Work:
N1 0.6
C2 -0.4
C3 1.8
C4 -0.1
C5 2.7
C6 0.7
C7 0.7
C8 3.6
C9 0.4
C10 1.8
C11 4.8
C12 5.1
O13 3.7
H14 0.0
H15 0.3
H16 0.9
H17 0.2
H18 3.5
H19 0.1
H20 0.5
H21 1.8
H22 0.5
H23 0.4
H24 0.5

Sum of the work: 34.4 kJ/mol. Energy above the relaxed shape: 34.2 kJ/mol